## Computed bonds broken and formed (isolated molecules, 298.15 K, bond dissociation enthalpies in kcal/mol, ±0.6 kcal/mol)

CS(=O)(=O)c1ccc(CO)nn1 + CCl -> C + CS(=O)(=O)c1ccc(C(O)Cl)nn1: ΔH -8.2 kcal/mol
  broken: H-C in CS(=O)(=O)c1ccc(CO)nn1 78.9, C-Cl in CCl 83.6
  formed: H-C in C 104.7, C-Cl in CS(=O)(=O)c1ccc(C(O)Cl)nn1 66.0